**Computed reaction thermochemistry (isolated molecules, 298.15 K, from a machine-learned potential, ±0.03 eV)**

reaction,type,reaction enthalpy (eV),Gibbs energy of reaction (eV)
CS(=O)(=O)C1CC(Cl)C1N + Cl ⇌ CS(=O)(=O)C1CCC1N + ClCl,reverse of the chlorination of a saturated carbon,1.362,1.367
CS(=O)(=O)CCCCN ⇌ CS(=O)(=O)C1CCC1N + [H][H],reverse of the opening of the four-membered ring with hydrogen,1.220,0.893
CCC(N)CS(C)(=O)=O ⇌ CS(=O)(=O)C1CCC1N + [H][H],reverse of the opening of the four-membered ring with hydrogen,1.357,1.064
CS(=O)(=O)C1(Cl)CCC1N + Cl ⇌ CS(=O)(=O)C1CCC1N + ClCl,reverse of the chlorination of a saturated carbon,1.271,1.237